**Calculated reaction enthalpies from bond strengths (isolated molecules, 298.15 K, bond dissociation enthalpies in kcal/mol, ±0.6 kcal/mol)**

NCc1cccc(C(=O)CC=O)c1 + [H][H] → NCc1ccccc1 + O=CCC=O
Broken: C-C in NCc1cccc(C(=O)CC=O)c1 99.1, H-H in [H][H] 104.1
Formed: C-H in NCc1ccccc1 112.5, C-H in O=CCC=O 89.1
ΔH = 203.2 - 201.6 = 1.6 kcal/mol